Tautomeric equilibria, calculated (gas phase, 298.15 K, machine-learned potential, ±0.02 eV)

tautomer A: tautomer B | ΔH (A to B) (eV) | ΔG (A to B) (eV)
N=C(O)c1n[nH]nc1NO: NC(=O)c1[nH]nnc1NO | -0.369 | -0.368
N=C(O)C1NNN=C1N=O: NC(=O)c1[nH]nnc1NO | -2.399 | -2.402
NC(=O)c1n[nH][nH]c1=NO: NC(=O)c1[nH]nnc1NO | -0.663 | -0.659
N=C(O)C1N=NNC1N=O: NC(=O)c1[nH]nnc1NO | -1.853 | -1.838
C=C(O)C=C(S)OCO: CC(=O)CC(=S)OCO | -1.049 | -1.047
CC(O)=CC(=S)OCO: CC(=O)CC(=S)OCO | 0.163 | 0.106
C=C(O)CC(=S)OCO: CC(=O)CC(=S)OCO | -0.507 | -0.548
COCC=CC(O)=CC(=O)OC: COCC=CC(=O)CC(=O)OC | 0.185 | 0.140
COCC=CC(=O)C=C(O)OC: COCC=CC(=O)CC(=O)OC | -0.258 | -0.317
O=C(O)c1ncc[nH]c1=S: O=C(O)c1nccnc1S | -0.440 | -0.404
O=C(O)C1N=CC=NC1=S: O=C(O)c1nccnc1S | -1.397 | -1.357
CCC1=C(O)C(C=C(O)O)CC1: CCC1CCC(CC(=O)O)C1=O | -1.541 | -1.522
CCC1=C(O)C(CC(=O)O)CC1: CCC1CCC(CC(=O)O)C1=O | -0.399 | -0.389
CCC1CCC(CC(=O)O)=C1O: CCC1CCC(CC(=O)O)C1=O | -0.421 | -0.422
CCC1CCC(C=C(O)O)=C1O: CCC1CCC(CC(=O)O)C1=O | -1.336 | -1.337
C=CC1=CNC(=C)C(S(=O)(=O)CC#N)=C1N(C)C: C=Cc1cnc(C)c(S(=O)(=O)CC#N)c1N(C)C | -0.971 | -0.963
COC(O)=C1C=C(c2ccco2)C1: COC(=O)C1C=C(c2ccco2)C1 | -1.077 | -1.066
CC(=O)OCC(=O)OC(=O)CC(=N)O: CC(=O)OCC(=O)OC(=O)CC(N)=O | -0.581 | -0.615
C=C(O)OC=C(O)OC(=O)CC(=N)O: CC(=O)OCC(=O)OC(=O)CC(N)=O | -2.549 | -2.559
C=C(O)OC=C(O)OC(=O)C=C(N)O: CC(=O)OCC(=O)OC(=O)CC(N)=O | -2.229 | -2.279
CC(=O)OC=C(O)OC(O)=CC(=N)O: CC(=O)OCC(=O)OC(=O)CC(N)=O | -1.842 | -1.857
C=C(C=CC=C(O)O)c1ccc(Cl)cc1: C=C(C=CCC(=O)O)c1ccc(Cl)cc1 | -0.873 | -0.857
CC(=CC=CC(=O)O)c1ccc(Cl)cc1: C=C(C=CCC(=O)O)c1ccc(Cl)cc1 | 0.201 | 0.209
COC(O)=CN=C(O)NCC(C)(C)C: COC(=O)CNC(=O)NCC(C)(C)C | -1.664 | -1.652
COC(O)=CNC(=O)NCC(C)(C)C: COC(=O)CNC(=O)NCC(C)(C)C | -1.023 | -1.029
COC(O)=CNC(O)=NCC(C)(C)C: COC(=O)CNC(=O)NCC(C)(C)C | -1.660 | -1.708
COC(=O)CN=C(O)NCC(C)(C)C: COC(=O)CNC(=O)NCC(C)(C)C | -0.633 | -0.666
Fc1ccc2c(c1)OC(=S)C2: Fc1ccc2cc(S)oc2c1 | -0.016 | -0.034
COC(CO)CC=C(O)O: COC(CO)CCC(=O)O | -0.972 | -0.965